## Computed geometry and vibrations (isolated molecules, Å, at the energy minimum)

### C#CCCC(=O)OC, C6H8O2

16
C#CCCC(=O)OC C6H8O2
C 1.5887 0.3169 -0.4863
O -1.8546 -0.4596 0.5902
H -0.4189 0.8170 -1.1361
C 2.7211 2.5090 -1.4958
C 0.1059 0.5480 -0.2195
H -3.5748 -1.2490 1.2787
H -0.0421 1.3780 0.4715
C -2.5520 -1.5805 1.1452
C -0.5503 -0.6747 0.3616
H 1.7122 -0.5198 -1.1726
O 0.0043 -1.7175 0.5985
H 3.1693 3.3840 -1.8956
H 2.0874 0.0310 0.4390
H -2.5074 -2.4272 0.4655
H -2.1121 -1.8656 2.0971
C 2.2231 1.5100 -1.0414

Frequencies (harmonic, cm-1): 46, 63, 106, 151, 176, 216, 321, 333, 399, 504, 587, 646, 653, 712, 788, 902, 973, 1027, 1046, 1093, 1186, 1197, 1212, 1230, 1318, 1325, 1416, 1471, 1481, 1487, 1497, 1509, 1796, 2178, 3064, 3067, 3073, 3101, 3120, 3149, 3182, 3465
Zero-point energy: 337 kJ/mol
Entropy at 298.15 K (vibrations below 60 cm^-1 counted as 60): 395.1 J/(mol K)
Rotational constants (GHz): 8.071, 0.840, 0.772

### C#CCCC(=O)OCC(C)(C)C, C10H16O2

28
C#CCCC(=O)OCC(C)(C)C C10H16O2
C 1.7991 -1.2994 -1.6457
H 2.3877 -0.4530 -2.0034
C -0.4610 1.1808 0.7523
H -0.3758 -2.4074 -0.3774
H -1.5477 -2.1736 -1.6792
H -0.2097 1.7536 6.6729
H 2.1784 -2.2011 -2.1274
C 0.1378 -0.9798 -3.4814
C 0.3201 -1.1098 -1.9709
C -0.1910 0.1797 -1.3514
H -0.1650 3.1092 2.6694
H 0.7050 -0.1358 -3.8762
C -0.5226 2.0588 4.4490
C -0.2574 1.0050 2.2335
H 0.7974 0.7981 2.4142
C -0.3536 1.8901 5.6304
H 0.4872 -1.8833 -3.9810
O -0.0375 0.1033 0.0769
H 1.9552 -1.3950 -0.5723
H -1.2454 0.3369 -1.5820
H -1.7653 2.4303 2.8005
C -0.7150 2.2333 3.0114
O -0.9404 2.1546 0.2291
H 0.3685 1.0414 -1.7177
C -0.4871 -2.2979 -1.4551
H -0.1473 -3.2187 -1.9300
H -0.8023 0.1160 2.5521
H -0.9120 -0.8362 -3.7408

Frequencies (harmonic, cm-1): 31, 37, 55, 65, 86, 144, 178, 211, 224, 259, 267, 276, 292, 333, 336, 374, 411, 440, 486, 543, 585, 646, 652, 708, 781, 787, 935, 940, 952, 957, 958, 965, 982, 1026, 1046, 1065, 1084, 1092, 1196, 1216, 1242, 1261, 1309, 1318, 1326, 1327, 1398, 1403, 1404, 1422, 1440, 1471, 1486, 1486, 1493, 1496, 1503, 1513, 1518, 1529, 1792, 2178, 3027, 3029, 3033, 3049, 3063, 3072, 3098, 3100, 3101, 3104, 3106, 3110, 3119, 3120, 3123, 3464
Zero-point energy: 632 kJ/mol
Entropy at 298.15 K (vibrations below 60 cm^-1 counted as 60): 500.7 J/(mol K)
Rotational constants (GHz): 2.441, 0.334, 0.315